Reaction energies, computed (isolated molecules, 298.15 K, ±0.03 eV)

| reaction | reaction enthalpy (eV) | ΔG (eV) |
| --- | --- | --- |
| CC(C)(C)CNCC(F)(F)F + methane (C) -> CCNCC(C)(C)C + fluoroform (FC(F)F) | 0.370 | 0.272 |
| CC(C)(C)CNCC1CC1 + hydrogen ([H][H]) -> CC(C)CNCC(C)(C)C | -1.612 | -1.266 |
| CC(C)(C)CNCCc1ccccc1 + nitric acid (O[N+](=O)[O-]) -> CC(C)(C)CNCCc1cccc([N+](=O)[O-])c1 + water (O) | -1.331 | -1.253 |